Conformers of C#C[C@H]1C[C@@H](CN)CO1, computed (gas phase, atoms numbered as in the SMILES, hydrogens last, ±0.004 eV)

conformer: shape | energy above the lowest (eV)
- 1: C4-C5-C6-N7 -179°; C5-C6-N7-H17 -167° | 0.000
- 2: C4-C5-C6-N7 55°; C5-C6-N7-H17 59° | 0.005
- 3: C4-C5-C6-N7 -65°; C5-C6-N7-H17 168° | 0.009
- 4: C4-C5-C6-N7 176°; C5-C6-N7-H17 -175° | 0.012
- 5: C4-C5-C6-N7 -65°; C5-C6-N7-H17 69° | 0.016